## Bond dissociation enthalpy by substituent (computed, gas phase, 298.15 K, ±0.02 eV)

substituent: molecule | product | bond dissociation enthalpy (eV)
- 2-hydroxyethyl: O=C(O)c1ncccc1CCO | O=C(O)c1n[c]ccc1CCO + [H] | 4.730
- methylthio: CSc1cccnc1C(=O)O | CSc1cc[c]nc1C(=O)O + [H] | 4.736
- methoxymethyl: COCc1cccnc1C(=O)O | COCc1cc[c]nc1C(=O)O + [H] | 4.743
- ethynyl: C#Cc1cccnc1C(=O)O | C#Cc1cc[c]nc1C(=O)O + [H] | 4.743
- hydroxymethyl: O=C(O)c1ncccc1CO | O=C(O)c1n[c]ccc1CO + [H] | 4.746
- cyano: N#Cc1cccnc1C(=O)O | N#Cc1cc[c]nc1C(=O)O + [H] | 4.762
- fluoro: O=C(O)c1ncccc1F | O=C(O)c1n[c]ccc1F + [H] | 4.770
- hydroxy: O=C(O)c1ncccc1O | O=C(O)c1n[c]ccc1O + [H] | 4.772

- formyl: NC(C=O)C(=O)OCC(=O)O | N[C](C=O)C(=O)OCC(=O)O + [H] | 3.036
- amino: NC(N)C(=O)OCC(=O)O | N[C](N)C(=O)OCC(=O)O + [H] | 3.279
- ethyl: CCC(N)C(=O)OCC(=O)O | CC[C](N)C(=O)OCC(=O)O + [H] | 3.381
- hydroxy: NC(O)C(=O)OCC(=O)O | N[C](O)C(=O)OCC(=O)O + [H] | 3.382
- benzyl: NC(Cc1ccccc1)C(=O)OCC(=O)O | N[C](Cc1ccccc1)C(=O)OCC(=O)O + [H] | 3.391
- isopropyl: CC(C)C(N)C(=O)OCC(=O)O | CC(C)[C](N)C(=O)OCC(=O)O + [H] | 3.536
- acetoxy: CC(=O)OC(N)C(=O)OCC(=O)O | CC(=O)O[C](N)C(=O)OCC(=O)O + [H] | 3.664
- bromo: NC(Br)C(=O)OCC(=O)O | N[C](Br)C(=O)OCC(=O)O + [H] | 3.774

- methyl: CCC(C)CSC | CCC(C)[CH]SC + [H] | 4.009
- fluoro: CSCC(C)CF | CS[CH]C(C)CF + [H] | 4.011
- tert-butyl: CSCC(C)CC(C)(C)C | CS[CH]C(C)CC(C)(C)C + [H] | 4.012
- hydroxy: CSCC(C)CO | CS[CH]C(C)CO + [H] | 4.018
- hydroxymethyl: CSCC(C)CCO | CS[CH]C(C)CCO + [H] | 4.023
- nitro: CSCC(C)C[N+](=O)[O-] | CS[CH]C(C)C[N+](=O)[O-] + [H] | 4.030
- acetoxy: CSCC(C)COC(C)=O | CS[CH]C(C)COC(C)=O + [H] | 4.045
- ethyl: CCCC(C)CSC | CCCC(C)[CH]SC + [H] | 4.048